**Conformers (calculated, gas phase, atoms numbered as in the SMILES, hydrogens last, ±0.4 kJ/mol)**

**O=CCBCC(=O)O**

| conformer | shape | energy above the lowest (kJ/mol) |
| --- | --- | --- |
| 1 | O1-C2-C3-B4 117°; C2-C3-B4-C5 -148°; C3-B4-C5-C6 -160°; B4-C5-C6-O7 98°; C5-C6-O8-H15 177° | 0.0 |
| 2 | O1-C2-C3-B4 78°; C2-C3-B4-C5 167°; C3-B4-C5-C6 -1°; B4-C5-C6-O7 89°; C5-C6-O8-H15 178° | 2.1 |
| 3 | O1-C2-C3-B4 78°; C2-C3-B4-C5 156°; C3-B4-C5-C6 153°; B4-C5-C6-O7 -100°; C5-C6-O8-H15 -176° | 5.7 |
| 4 | O1-C2-C3-B4 -82°; C2-C3-B4-C5 -157°; C3-B4-C5-C6 -164°; B4-C5-C6-O7 -90°; C5-C6-O8-H15 -178° | 6.2 |

**O=CCBCO**

| conformer | shape | energy above the lowest (kJ/mol) |
| --- | --- | --- |
| 1 | O1-C2-C3-B4 107°; C2-C3-B4-C5 59°; C3-B4-C5-O6 2°; B4-C5-O6-H13 180° | 0.0 |
| 2 | O1-C2-C3-B4 101°; C2-C3-B4-C5 28°; C3-B4-C5-O6 3°; B4-C5-O6-H13 -175° | 0.8 |
| 3 | O1-C2-C3-B4 -117°; C2-C3-B4-C5 154°; C3-B4-C5-O6 0°; B4-C5-O6-H13 -55° | 4.3 |
| 4 | O1-C2-C3-B4 86°; C2-C3-B4-C5 -10°; C3-B4-C5-O6 -177°; B4-C5-O6-H13 177° | 5.6 |
| 5 | O1-C2-C3-B4 86°; C2-C3-B4-C5 150°; C3-B4-C5-O6 172°; B4-C5-O6-H13 178° | 10.7 |